Calculated positions (Å), a relaxed molecule. Atoms in the order of the SMILES, hydrogens last

N#C[C@H](CBr)C(F)F

Triple bond: N1#C2

Angles: N1–C2–C3 179°, C2–C3–C4 112°, C2–C3–C6 110°, C4–C3–C6 113°, C3–C4–Br5 112°, C3–C6–F7 108°, C3–C6–F8 109°, F7–C6–F8 108°

C3 [C@H]: H9, C4, C6 anticlockwise seen from C2

atom	x (Å)	y (Å)	z (Å)
N1	1.695	-1.618	-1.500
C2	1.111	-0.996	-0.722
C3	0.358	-0.217	0.263
C4	-1.066	-0.733	0.430
Br5	-2.099	-0.578	-1.203
C6	0.404	1.263	-0.095
F7	-0.285	1.949	0.849
F8	1.686	1.689	-0.055
H9	0.861	-0.311	1.229
H10	-1.586	-0.154	1.184
H11	-1.064	-1.784	0.692
H12	-0.016	1.491	-1.072